Isomers, calculated (gas phase, 298.15 K)

**C9H14O3 (±0.01 eV)**

isomer: enthalpy above the lowest of these (eV)
CC(=O)O[C@H]1CCC[C@@H](C=O)C1: 0.000
CC(=O)O[C@H]1CCC[C@H](C=O)C1: 0.003

**C11H10Cl2 (±0.02 eV)**

ClC1=CCC[C@H]1c1ccc(Cl)cc1: 0.000
C=C(/C=C/c1ccc(Cl)cc1)CCl: 0.481
C=C(/C=C/CCl)c1ccc(Cl)cc1: 0.552
Cl/C(=C/c1ccc(Cl)cc1)C1CC1: 0.909
Cl/C=C\[C@H]1C[C@@H]1c1ccc(Cl)cc1: 0.953

**C15H25ClN2O3S2 (±0.014 eV)**

CC(=O)N[C@H]1C[C@H]2S[C@H]2C[C@H]1C[C@]1(S(N)(=O)=O)CCC[C@H](Cl)C1: 0.000
CC(=O)N[C@H]1C[C@H]2S[C@H]2C[C@H]1C[C@@]1(S(N)(=O)=O)CCC[C@H](Cl)C1: 0.142
CC(=O)N[C@H]1C[C@H]2S[C@H]2C[C@@H]1C[C@]1(S(N)(=O)=O)CCC[C@H](Cl)C1: 0.194

**C7H16NOP (±0.009 eV)**

C/N=C(/CCOC)P(C)C: 0.000
C/N=C(\CCOC)P(C)C: 0.009

**C12H14N6O2 (±0.013 eV)**

CNc1nncc2c1C[C@](O)(/N=C/c1ncno1)CC2: 0.000
CNc1nncc2c1C[C@](O)(/N=C\c1ncno1)CC2: 0.160

**C15H21N5O2 (±0.014 eV)**

O=C(Cc1ccnnn1)N1C[C@H]2NCOC[C@]23CCCC[C@H]13: 0.000
O=C(Cc1ccnnn1)N1C[C@H]2NCOC[C@]23CCCC[C@@H]13: 0.210
O=C(Cc1ccnnn1)N1C[C@H]2NCOC[C@@]23CCCC[C@@H]13: 0.292
O=C(Cc1ccnnn1)N1C[C@H]2NCOC[C@@]23CCCC[C@H]13: 1.320

**C19H33N3O2 (±0.04 eV)**

O=C(NC1CCCCC1)N[C@H]1CO[C@H]2NCCC[C@]23CCCC[C@@H]13: 0.000
CC(=O)[C@H]1CN[C@@H]2C[C@](C)(C(=O)N[C@H]3CCCCN3)CCC[C@H]2C1: 0.081
C[C@H]1CN[C@@]1(CN[C@@]12CCCC[C@H]1C[C@H]1CCCC[C@@H]1N2)C(=O)O: 0.536
O=C(O)N1CC[C@H]2CC[C@H]2[C@@H]1CN[C@H]1CCCCC[C@@H]2CNC[C@H]21: 1.134

**C12H12N2 (±0.03 eV)**

Nc1ccncc1Cc1ccccc1: 0.000
Nc1cnccc1Cc1ccccc1: 0.112
NCc1cccc(-c2ccccc2)n1: 0.173
Nc1cncc(Cc2ccccc2)c1: 0.199
NCc1cncc(-c2ccccc2)c1: 0.338
NCc1cnccc1-c1ccccc1: 0.364
NCc1ccncc1-c1ccccc1: 0.375
C=Cc1c[nH]c(Cc2ccccc2)n1: 0.518
C=Cc1nc(Cc2ccccc2)c[nH]1: 0.565
c1ccc(-c2c[nH]c(C3CC3)n2)cc1: 0.771
c1ccc(-c2nc(C3CC3)c[nH]2)cc1: 0.785
c1ccc(-c2cc(C3CC3)n[nH]2)cc1: 1.368